**Computed bond strengths (gas phase, 298.15 K, some bonds left out, from a machine-learned potential, ±0.02 eV)**

COc1ccc(CC(=O)C(=O)CSC)cc1

| bond | radicals formed | bond dissociation enthalpy (eV) |
| --- | --- | --- |
| C-O | methyl radical ([CH3]) + CSCC(=O)C(=O)Cc1ccc([O])cc1 | 2.802 |
| C-S | [CH2]C(=O)C(=O)Cc1ccc(OC)cc1 + C[S] | 2.945 |
| C-C | [CH2]c1ccc(OC)cc1 + CSCC(=O)[C]=O | 3.168 |
| C-S | COc1ccc(CC(=O)C(=O)C[S])cc1 + methyl radical ([CH3]) | 3.313 |
| C-C | COc1ccc(C[C]=O)cc1 + CSC[C]=O | 3.330 |
| C-C | COc1ccc(CC(=O)[C]=O)cc1 + [CH2]SC | 3.373 |
| C-H | COc1ccc([CH]C(=O)C(=O)CSC)cc1 + hydrogen atom ([H]) | 3.553 |
| C-H | COc1ccc(CC(=O)C(=O)[CH]SC)cc1 + hydrogen atom ([H]) | 3.606 |
| C-H | [CH2]SCC(=O)C(=O)Cc1ccc(OC)cc1 + hydrogen atom ([H]) | 4.119 |
| C-H | [CH2]Oc1ccc(CC(=O)C(=O)CSC)cc1 + hydrogen atom ([H]) | 4.224 |
| C-C | COc1cc[c]cc1 + [CH2]C(=O)C(=O)CSC | 4.272 |
| C-O | methoxy radical (C[O]) + CSCC(=O)C(=O)Cc1cc[c]cc1 | 4.416 |
| C-H | COc1[c]cc(CC(=O)C(=O)CSC)cc1 + hydrogen atom ([H]) | 4.883 |
| C-H | COc1c[c]c(CC(=O)C(=O)CSC)cc1 + hydrogen atom ([H]) | 4.898 |

CC1NCOCC1C=O

| bond | radicals formed | bond dissociation enthalpy (eV) |
| --- | --- | --- |
| C-C | CC1[CH]COCN1 + formyl radical ([CH]=O) | 3.609 |
| C-H | CC1NCOCC1[C]=O + hydrogen atom ([H]) | 3.845 |
| C-H | CC1NCOC[C]1C=O + hydrogen atom ([H]) | 3.942 |
| C-H | C[C]1NCOCC1C=O + hydrogen atom ([H]) | 4.027 |
| C-H | CC1NCO[CH]C1C=O + hydrogen atom ([H]) | 4.119 |
| C-H | CC1N[CH]OCC1C=O + hydrogen atom ([H]) | 4.143 |
| N-H | CC1[N]COCC1C=O + hydrogen atom ([H]) | 4.302 |
| C-H | [CH2]C1NCOCC1C=O + hydrogen atom ([H]) | 4.401 |